**Computed conformers of C=C[C@@]1([C@@H](O)c2nonc2S(=O)(=O)NC)C[C@H](O)N1C(F)F (gas phase, atoms numbered as in the SMILES, hydrogens last, machine-learned potential, ±0.4 kJ/mol)**

{"conformer": "1", "shape": "C1-C2-C3-C4 -92°; C2-C3-C4-O5 -174°; C3-C4-O5-H27 42°; C3-C4-C6-N7 -81°; N9-C10-S11-O12 78°; hydrogen bond O5-H···N19 2.19 Å", "delta_e_kj_per_mol": 0.0}
{"conformer": "2", "shape": "C1-C2-C3-C4 -111°; C2-C3-C4-O5 -178°; C3-C4-O5-H27 47°; C3-C4-C6-N7 77°; N9-C10-S11-O12 -140°; hydrogen bond O5-H···O12 2.11 Å; hydrogen bond O5-H···N19 2.24 Å; hydrogen bond N14-H···O5 2.21 Å", "delta_e_kj_per_mol": 2.9}
{"conformer": "3", "shape": "C1-C2-C3-C4 -110°; C2-C3-C4-O5 -61°; C3-C4-O5-H27 173°; C3-C4-C6-N7 73°; N9-C10-S11-O12 116°; hydrogen bond O5-H···O12 2.17 Å", "delta_e_kj_per_mol": 5.5}
{"conformer": "4", "shape": "C1-C2-C3-C4 -143°; C2-C3-C4-O5 -59°; C3-C4-O5-H27 -60°; C3-C4-C6-N7 -72°; N9-C10-S11-O12 116°", "delta_e_kj_per_mol": 16.0}
{"conformer": "5", "shape": "C1-C2-C3-C4 -119°; C2-C3-C4-O5 -61°; C3-C4-O5-H27 84°; C3-C4-C6-N7 -96°; N9-C10-S11-O12 84°", "delta_e_kj_per_mol": 21.3}